**Bond dissociation enthalpy by substituent (calculated, isolated molecules, 298.15 K, ±0.02 eV)**

substituent: molecule; product; bond dissociation enthalpy (eV)
- ethynyl: C#CCNC(=O)C[N+](=O)[O-]; C#CCNC(=O)[CH][N+](=O)[O-] + [H]; 4.152
- methoxycarbonyl: COC(=O)CNC(=O)C[N+](=O)[O-]; COC(=O)CNC(=O)[CH][N+](=O)[O-] + [H]; 4.152
- isopropyl: CC(C)CNC(=O)C[N+](=O)[O-]; CC(C)CNC(=O)[CH][N+](=O)[O-] + [H]; 4.156
- cyclopropyl: O=C(C[N+](=O)[O-])NCC1CC1; O=C([CH][N+](=O)[O-])NCC1CC1 + [H]; 4.157
- ethyl: CCCNC(=O)C[N+](=O)[O-]; CCCNC(=O)[CH][N+](=O)[O-] + [H]; 4.158
- methyl: CCNC(=O)C[N+](=O)[O-]; CCNC(=O)[CH][N+](=O)[O-] + [H]; 4.159
- methylsulfonyl: CS(=O)(=O)CNC(=O)C[N+](=O)[O-]; CS(=O)(=O)CNC(=O)[CH][N+](=O)[O-] + [H]; 4.164
- carbamoyl: NC(=O)CNC(=O)C[N+](=O)[O-]; NC(=O)CNC(=O)[CH][N+](=O)[O-] + [H]; 4.166
- bromo: O=C(C[N+](=O)[O-])NCBr; O=C([CH][N+](=O)[O-])NCBr + [H]; 4.168
- acetoxy: CC(=O)OCNC(=O)C[N+](=O)[O-]; CC(=O)OCNC(=O)[CH][N+](=O)[O-] + [H]; 4.172
- acetamido: CC(=O)NCNC(=O)C[N+](=O)[O-]; CC(=O)NCNC(=O)[CH][N+](=O)[O-] + [H]; 4.173
- cyano: N#CCNC(=O)C[N+](=O)[O-]; N#CCNC(=O)[CH][N+](=O)[O-] + [H]; 4.179